Calculated positions (Å) and forces (eV/Å, ±0.009), distorted molecules. Atoms in the order of the SMILES, hydrogens last

CC#C[C@H]1C=CCC[C@@H]1C(=O)O:

Energy above the relaxed shape: 5.456 eV

atom x y z Fx Fy Fz
C1 0.440 0.757 -4.068 2.505 -1.205 -3.554
C2 0.530 0.695 -2.709 -0.545 -0.769 12.666
C3 0.510 0.615 -1.386 0.810 0.333 -8.804
C4 0.648 0.644 0.046 -5.424 -1.384 0.561
C5 -0.280 1.764 0.529 -0.389 2.645 2.772
C6 -1.096 1.778 1.635 5.248 -10.535 -3.778
C7 -1.295 0.351 2.361 4.914 4.463 3.510
C8 -0.269 -0.749 2.069 3.815 9.331 1.364
C9 -0.050 -0.839 0.683 0.164 3.663 -5.434
C10 1.005 -1.856 0.312 -10.255 -0.536 -1.447
O11 2.119 -1.709 0.258 6.964 -0.088 0.068
O12 0.226 -2.965 -0.167 0.698 2.231 1.276
H13 1.533 0.238 -4.349 -2.775 1.483 -0.292
H14 0.413 1.833 -4.333 -0.060 -0.847 -0.649
H15 -0.383 0.119 -4.469 0.667 0.783 0.000
H16 1.597 0.614 0.421 2.578 0.471 0.809
H17 -0.203 2.841 0.251 0.679 -1.108 -1.051
H18 -1.607 2.486 1.977 -3.992 5.997 2.409
H19 -1.223 0.698 3.507 -0.594 -1.356 -2.235
H20 -2.135 -0.068 2.116 -5.490 -1.720 -0.900
H21 0.715 -0.350 2.569 -1.412 -1.307 -0.602
H22 -0.514 -1.609 2.356 -2.189 -6.787 3.330
H23 -1.104 -0.786 0.114 2.470 -1.144 0.837
H24 0.921 -3.556 -0.276 1.613 -2.615 -0.854

C=C[C@H](OC/C=C\SC)[Si](C)(C)C:

Energy above the relaxed shape: 3.339 eV

atom x y z Fx Fy Fz
C1 -0.972 -2.328 -1.410 1.761 -5.831 -4.179
C2 -1.123 -1.447 -0.533 -4.386 2.869 2.549
C3 -0.117 -0.624 -0.115 4.532 4.034 4.968
O4 1.204 -0.642 -0.738 -1.727 -1.333 1.691
C5 1.186 0.031 -1.934 0.475 3.134 1.794
C6 1.213 1.527 -1.611 6.141 -0.475 1.694
C7 0.452 2.550 -1.849 -1.164 1.961 0.577
S8 -1.027 2.208 -2.591 -2.538 0.909 -1.347
C9 -1.907 3.808 -2.373 0.711 1.588 1.515
Si10 0.386 -1.016 1.804 -0.654 -1.567 -1.677
C11 1.288 -2.760 1.819 -1.083 1.836 -5.458
C12 1.498 0.268 2.509 -1.104 0.629 -2.065
C13 -1.243 -1.096 2.728 -0.953 -3.330 2.792
H14 0.025 -2.745 -1.761 -1.032 1.354 0.425
H15 -1.732 -2.979 -1.756 -0.974 -0.269 -0.103
H16 -2.122 -1.124 -0.030 1.516 -0.977 -1.258
H17 -0.469 0.456 0.085 0.483 -1.160 -0.885
H18 2.076 -0.280 -2.381 1.073 -0.184 -1.553
H19 0.300 -0.113 -2.410 -2.208 -1.173 -2.129
H20 2.238 1.849 -1.105 -2.038 -0.868 -0.841
H21 0.614 3.593 -1.470 0.127 -1.204 -0.502
H22 -1.336 4.711 -2.786 -0.487 -1.470 0.282
H23 -2.903 3.830 -2.875 0.783 -0.411 0.723
H24 -1.941 4.018 -1.211 -0.478 -0.458 -2.302
H25 2.230 -2.721 1.114 -1.534 -0.153 2.021
H26 0.573 -3.463 1.295 0.654 0.702 0.368
H27 1.307 -3.080 2.772 1.119 -1.202 3.228
H28 2.282 0.359 1.765 0.529 -0.009 0.279
H29 0.972 1.227 2.516 0.167 -0.087 0.459
H30 1.802 -0.088 3.444 0.776 -0.042 1.428
H31 -2.017 -1.968 2.527 1.803 1.446 -0.248
H32 -0.979 -1.392 3.851 -0.242 0.662 -1.958
H33 -1.897 -0.266 2.872 -0.048 1.081 -0.288

COC(=O)c1ccc(C2CCC2)cc1:

Energy above the relaxed shape: 0.255 eV

atom x y z Fx Fy Fz
C1 -2.944 -4.666 -0.262 4.241 0.431 4.586
O2 -2.328 -3.357 -0.424 -0.519 -0.088 -0.531
C3 -1.367 -3.012 0.450 -0.246 -0.403 -0.024
O4 -1.004 -3.732 1.347 0.014 -0.034 0.042
C5 -0.813 -1.661 0.183 -0.008 0.029 -0.034
C6 -1.262 -0.866 -0.869 -0.004 -0.028 0.017
C7 -0.704 0.390 -1.072 -0.008 0.042 -0.025
C8 0.302 0.877 -0.238 0.012 -0.040 0.033
C9 0.894 2.232 -0.465 0.007 0.011 -0.013
C10 2.430 2.395 -0.595 0.013 0.002 -0.017
C11 2.299 3.752 0.127 0.007 -0.014 0.012
C12 0.952 3.257 0.696 0.018 0.008 -0.010
C13 0.743 0.067 0.814 -0.007 0.032 -0.027
C14 0.194 -1.187 1.024 -0.022 -0.042 -0.002
H15 -3.636 -4.786 -0.970 -2.519 -0.289 -2.674
H16 -3.331 -4.711 0.789 -0.042 -0.057 -1.073
H17 -2.113 -5.416 -0.283 -0.903 0.433 -0.293
H18 -2.041 -1.232 -1.520 0.000 0.000 -0.005
H19 -1.055 1.004 -1.891 0.008 -0.011 0.018
H20 0.414 2.697 -1.327 -0.008 -0.001 -0.001
H21 2.945 1.665 0.030 -0.001 0.010 -0.007
H22 2.855 2.373 -1.596 -0.011 -0.002 0.023
H23 2.151 4.562 -0.585 0.002 0.008 -0.001
H24 3.079 4.034 0.830 -0.011 -0.004 -0.003
H25 1.093 2.748 1.649 -0.002 -0.005 0.009
H26 0.130 3.963 0.786 -0.008 0.007 -0.001
H27 1.523 0.421 1.475 0.000 -0.001 0.002
H28 0.532 -1.818 1.834 -0.001 0.005 0.001